## Computed electron affinities of radicals (gas phase, 298.15 K, ±0.5 kcal/mol)

| radical | anion | electron affinity (kcal/mol) |
| --- | --- | --- |
| [O]CCC1=CC(=O)OC1=O | O=C1C=C(CC[O-])C(=O)O1 | 64.3 |
| [C]#CCC(C)C(=O)O | [C-]#CCC(C)C(=O)O | 84.0 |
| C#CC[C](C)C(=O)O | C#CC[C-](C)C(=O)O | 40.3 |
| C#CCC(C)C([O])=O | C#CCC(C)C(=O)[O-] | 82.9 |